Bonds broken and formed, calculated (gas phase, 298.15 K, bond dissociation enthalpies in kJ/mol, ±2 kJ/mol):

C=CCC(C)(C)N + O (water) -> C=CCC(C)(N)O + C (methane); broken C-C in C=CCC(C)(C)N 341.8, O-H in O (water) 496.4; formed C-O in C=CCC(C)(N)O 396.8, C-H in C (methane) 438.0; ΔH 838.2 - 834.8 = 3.4 kJ/mol

C=CCC(C)(C)SC + OO (hydrogen peroxide) -> CSC(C)(C)O + C=CCO (allyl alcohol); broken C-C in C=CCC(C)(C)SC 283.3, O-O in OO (hydrogen peroxide) 209.5; formed C-O in CSC(C)(C)O 387.0, C-O in C=CCO (allyl alcohol) 331.2; ΔH 492.8 - 718.2 = -225.4 kJ/mol